A distorted molecule: calculated positions (Å) and forces (kcal/mol/Å, ±0.2); atoms in the order of the SMILES, hydrogens last

C=CCc1cccc(-c2ccc(F)cc2)c1:

Energy above the relaxed shape: 17.2 kcal/mol

Positions:
C1 3.209 0.476 2.860
C2 1.932 0.633 3.127
C3 0.898 -0.492 3.035
C4 -0.179 -0.166 2.039
C5 -1.447 0.292 2.477
C6 -2.338 0.594 1.545
C7 -2.163 0.442 0.167
C8 -0.882 0.008 -0.267
C9 -0.621 -0.127 -1.737
C10 0.659 0.250 -2.212
C11 0.930 0.077 -3.545
C12 -0.077 -0.397 -4.436
F13 0.175 -0.570 -5.737
C14 -1.320 -0.795 -3.940
C15 -1.598 -0.629 -2.576
C16 0.085 -0.250 0.638
H17 3.631 -0.434 2.586
H18 3.915 1.333 2.981
H19 1.512 1.609 3.412
H20 1.456 -1.408 2.738
H21 0.454 -0.634 3.984
H22 -1.606 0.404 3.481
H23 -3.383 0.914 1.832
H24 -2.909 0.741 -0.587
H25 1.387 0.626 -1.592
H26 1.872 0.366 -4.006
H27 -2.069 -1.194 -4.634
H28 -2.514 -0.950 -2.186
H29 1.048 -0.646 0.363

Forces:
C1 26.3 56.4 13.5
C2 -42.5 -2.0 5.1
C3 34.4 5.6 -29.9
C4 -6.8 8.0 -17.7
C5 90.0 -29.6 -25.5
C6 -116.1 25.6 -51.5
C7 30.2 0.2 -0.4
C8 -48.2 16.4 -47.5
C9 17.0 9.3 31.6
C10 -55.7 -30.7 -32.7
C11 -7.6 0.5 -51.4
C12 -3.5 -7.6 41.4
F13 5.7 4.4 0.2
C14 0.5 6.6 -13.1
C15 35.9 4.7 -26.5
C16 17.1 -16.1 70.8
H17 12.5 -34.7 -10.5
H18 -16.1 -19.3 -5.2
H19 8.5 -8.6 -2.4
H20 -12.1 9.6 5.7
H21 -9.4 -6.8 24.9
H22 -13.8 5.0 54.1
H23 30.4 -4.3 -1.4
H24 7.3 -6.1 16.5
H25 31.5 18.2 32.9
H26 -1.4 -1.8 6.4
H27 8.6 3.6 8.1
H28 -27.1 -8.0 11.1
H29 4.5 1.5 -6.6